Relaxed molecules, computed positions (Å). Atoms in the order of the SMILES, hydrogens last

| atom | x (Å) | y (Å) | z (Å) |
| --- | --- | --- | --- |
| C1 | 0.479 | -2.516 | -1.945 |
| C2 | -0.771 | -1.907 | -1.318 |
| C3 | -1.299 | -2.782 | -0.188 |
| C4 | -0.532 | -0.456 | -0.841 |
| C5 | -0.450 | 0.418 | -2.068 |
| O6 | 0.542 | 0.989 | -2.453 |
| C7 | 0.684 | -0.280 | 0.069 |
| C8 | 0.610 | 0.989 | 0.877 |
| C9 | 1.214 | 2.166 | 0.439 |
| C10 | 1.112 | 3.341 | 1.176 |
| C11 | 0.396 | 3.336 | 2.364 |
| Cl12 | 0.262 | 4.796 | 3.288 |
| C13 | -0.213 | 2.178 | 2.827 |
| C14 | -0.100 | 1.014 | 2.078 |
| H15 | 0.249 | -3.491 | -2.372 |
| H16 | 0.885 | -1.886 | -2.736 |
| H17 | 1.258 | -2.659 | -1.197 |
| H18 | -1.550 | -1.862 | -2.087 |
| H19 | -1.508 | -3.788 | -0.551 |
| H20 | -0.570 | -2.870 | 0.618 |
| H21 | -2.220 | -2.374 | 0.231 |
| H22 | -1.436 | -0.144 | -0.306 |
| H23 | -1.388 | 0.479 | -2.654 |
| H24 | 1.587 | -0.278 | -0.540 |
| H25 | 0.747 | -1.129 | 0.750 |
| H26 | 1.760 | 2.167 | -0.494 |
| H27 | 1.583 | 4.252 | 0.835 |
| H28 | -0.761 | 2.192 | 3.758 |
| H29 | -0.569 | 0.106 | 2.438 |

SMILES: CC(C)[C@H](C=O)Cc1ccc(Cl)cc1


| atom | x (Å) | y (Å) | z (Å) |
| --- | --- | --- | --- |
| N1 | 0.618 | 2.080 | -2.554 |
| C2 | 1.348 | 0.857 | -2.301 |
| C3 | 0.786 | -0.064 | -1.260 |
| N4 | -0.245 | 0.238 | -0.579 |
| C5 | -0.713 | -0.735 | 0.329 |
| O6 | -0.970 | -1.868 | 0.001 |
| C7 | -0.961 | -0.197 | 1.719 |
| C8 | -0.839 | -1.270 | 2.767 |
| F9 | 0.496 | -1.638 | 2.878 |
| H10 | 0.516 | 2.597 | -1.691 |
| H11 | -0.326 | 1.854 | -2.841 |
| H12 | 2.375 | 1.099 | -2.016 |
| H13 | 1.433 | 0.285 | -3.229 |
| H14 | 1.302 | -1.016 | -1.107 |
| H15 | -1.974 | 0.215 | 1.728 |
| H16 | -0.280 | 0.627 | 1.928 |
| H17 | -1.163 | -0.910 | 3.742 |
| H18 | -1.403 | -2.157 | 2.487 |

SMILES: NC/C=N/C(=O)CCF


| atom | x (Å) | y (Å) | z (Å) |
| --- | --- | --- | --- |
| C1 | 2.058 | 2.601 | -1.466 |
| C2 | 2.594 | 1.277 | -1.023 |
| O3 | 3.269 | 1.057 | -0.059 |
| O4 | 2.200 | 0.291 | -1.893 |
| N5 | 2.611 | -1.012 | -1.477 |
| C6 | 1.612 | -1.718 | -0.794 |
| S7 | 2.077 | -2.944 | 0.212 |
| N8 | 0.365 | -1.354 | -1.102 |
| C9 | -0.825 | -1.908 | -0.485 |
| C10 | -1.456 | -0.931 | 0.474 |
| C11 | -2.786 | -0.552 | 0.331 |
| C12 | -3.362 | 0.355 | 1.218 |
| C13 | -2.606 | 0.891 | 2.250 |
| C14 | -1.271 | 0.516 | 2.399 |
| C15 | -0.699 | -0.390 | 1.516 |
| H16 | 2.721 | 3.386 | -1.121 |
| H17 | 1.080 | 2.741 | -1.007 |
| H18 | 1.945 | 2.635 | -2.545 |
| H19 | 3.432 | -0.915 | -0.887 |
| H20 | 0.261 | -0.543 | -1.691 |
| H21 | -0.514 | -2.818 | 0.026 |
| H22 | -1.533 | -2.177 | -1.268 |
| H23 | -3.377 | -0.967 | -0.477 |
| H24 | -4.397 | 0.643 | 1.094 |
| H25 | -3.049 | 1.595 | 2.940 |
| H26 | -0.680 | 0.928 | 3.204 |
| H27 | 0.335 | -0.689 | 1.634 |

SMILES: CC(=O)ONC(=S)NCc1ccccc1


| atom | x (Å) | y (Å) | z (Å) |
| --- | --- | --- | --- |
| C1 | -0.031 | -3.951 | 2.838 |
| C2 | 0.625 | -3.159 | 1.737 |
| O3 | 1.612 | -3.546 | 1.146 |
| N4 | 0.009 | -1.970 | 1.429 |
| C5 | 0.461 | -1.131 | 0.418 |
| C6 | -0.132 | 0.029 | 0.093 |
| C7 | 0.358 | 0.891 | -0.953 |
| C8 | -0.217 | 2.063 | -1.293 |
| C9 | 0.274 | 2.934 | -2.335 |
| C10 | -0.272 | 4.107 | -2.694 |
| O11 | -1.375 | 4.689 | -2.153 |
| H12 | -0.594 | -4.768 | 2.390 |
| H13 | -0.704 | -3.353 | 3.448 |
| H14 | 0.745 | -4.381 | 3.463 |
| H15 | -0.801 | -1.698 | 1.957 |
| H16 | 1.342 | -1.501 | -0.085 |
| H17 | -1.019 | 0.349 | 0.633 |
| H18 | 1.246 | 0.567 | -1.488 |
| H19 | -1.105 | 2.357 | -0.738 |
| H20 | 1.158 | 2.627 | -2.877 |
| H21 | 0.144 | 4.716 | -3.481 |
| H22 | -1.722 | 4.126 | -1.457 |

SMILES: CC(=O)N/C=C/C=C/C=C\O